Heats of reaction (calculated, gas phase, 298.15 K, from a machine-learned potential, ±0.03 eV)

reaction: type, reaction enthalpy (eV)
CC(C)(CN)CCl + methane (C) = CC(C)(C)CCl + methylamine (CN): exchange of groups with methane, 0.224
CC(C)(CN)CCl + chlorine (ClCl) = CC(C)(CN)C(Cl)Cl + hydrogen chloride (Cl): chlorination of a saturated carbon, -1.162
CC(C)(CN)CCl + water (O) = CC(C)(CN)CO + hydrogen chloride (Cl): exchange of chlorine for hydroxyl, 0.200
CC(C)(CN)CCl + chlorine (ClCl) = CC(C)(CCl)C(N)Cl + hydrogen chloride (Cl): chlorination of a saturated carbon, -1.491
CC(C)(CN)CCl + methane (C) = CC(C)CN + chloroethane (CCCl): exchange of groups with methane, 0.275
CC(C)(CN)CS + chlorine (ClCl) = CC(C)(CN)C(S)Cl + hydrogen chloride (Cl): chlorination of a saturated carbon, -1.198
CC(C)(CN)CS + methane (C) = CC(C)CN + CCS: exchange of groups with methane, 0.273
CC(C)(CN)CS + chlorine (ClCl) = CC(CN)(CS)CCl + hydrogen chloride (Cl): chlorination of a saturated carbon, -1.249
CC(C)(CN)CS + methane (C) = CC(C)(C)CS + methylamine (CN): exchange of groups with methane, 0.227
CC(C)(CN)c1ccccc1 + chlorine (ClCl) = CC(C)(CN)c1cccc(Cl)c1 + hydrogen chloride (Cl): chlorination of the aromatic ring, -1.291
CC(C)(CN)c1ccccc1 + nitric acid (O[N+](=O)[O-]) = CC(C)(CN)c1ccc([N+](=O)[O-])cc1 + water (O): nitration of the aromatic ring with nitric acid, -1.352
CC(C)(CN)c1ccccc1 + chlorine (ClCl) = CC(C)(c1ccccc1)C(N)Cl + hydrogen chloride (Cl): chlorination of a saturated carbon, -1.505
CC(C)(CN)c1ccccc1 + chlorine (ClCl) = CC(C)(CN)c1ccc(Cl)cc1 + hydrogen chloride (Cl): chlorination of the aromatic ring, -1.279
CC(C)(CN)c1ccccc1 + chlorine (ClCl) = CC(CN)(CCl)c1ccccc1 + hydrogen chloride (Cl): chlorination of a saturated carbon, -1.225
CC(C)(CN)c1ccccc1 + nitric acid (O[N+](=O)[O-]) = CC(C)(CN)c1ccccc1[N+](=O)[O-] + water (O): nitration of the aromatic ring with nitric acid, -1.046
CC(C)(CN)c1ccccc1 + methane (C) = tert-butylbenzene (CC(C)(C)c1ccccc1) + methylamine (CN): exchange of groups with methane, 0.230
CC(C)(CN)c1ccccc1 + methane (C) = ethane (CC) + CC(CN)c1ccccc1: exchange of groups with methane, 0.152
CC(C)(CO)C(F)(F)F + methane (C) = CC(C)C(F)(F)F + ethanol (CCO): exchange of groups with methane, 0.160
CC(C)(CO)C(F)(F)F = CC(C)(C=O)C(F)(F)F + hydrogen ([H][H]): loss of hydrogen from the alcohol, 0.847
CC(C)(CO)C(F)(F)F + chlorine (ClCl) = CC(C)(C(O)Cl)C(F)(F)F + hydrogen chloride (Cl): chlorination of a saturated carbon, -1.330
CC(C)(CO)C(F)(F)F + methane (C) = CC(C)CO + CC(F)(F)F: exchange of groups with methane, 0.140
CC(C)(CO)C(F)(F)F + chlorine (ClCl) = CC(CO)(CCl)C(F)(F)F + hydrogen chloride (Cl): chlorination of a saturated carbon, -1.090
CC(C)(CO)CC(=O)O + chlorine (ClCl) = CC(C)(CC(=O)O)C(O)Cl + hydrogen chloride (Cl): chlorination of a saturated carbon, -1.408
CC(C)(CO)CC(=O)O + methanol (CO) = COC(=O)CC(C)(C)CO + water (O): esterification with methanol, -0.230
CC(C)(CO)CC(=O)O + methylamine (CN) = CNC(=O)CC(C)(C)CO + water (O): condensation of the acid with methylamine, -0.265
CC(C)(CO)CC(=O)O + methane (C) = ethane (CC) + CC(CO)CC(=O)O: exchange of groups with methane, 0.242
CC(C)(CO)CC(=O)O = CC(C)(C)CO + carbon dioxide (O=C=O): loss of carbon dioxide, -0.226
CC(C)(CO)CC(=O)O + chlorine (ClCl) = CC(CO)(CCl)CC(=O)O + hydrogen chloride (Cl): chlorination of a saturated carbon, -1.173
CC(C)(CO)CC(=O)O + methane (C) = CC(C)CC(=O)O + ethanol (CCO): exchange of groups with methane, 0.279
CC(C)(CO)CC(=O)O = CC(C)(C=O)CC(=O)O + hydrogen ([H][H]): loss of hydrogen from the alcohol, 0.820
CC(C)(CO)CC(F)(F)F = CC(C)(C=O)CC(F)(F)F + hydrogen ([H][H]): loss of hydrogen from the alcohol, 0.779
CC(C)(CO)CC(F)(F)F + methane (C) = CC(C)(C)CC(F)(F)F + methanol (CO): exchange of groups with methane, 0.278
CC(C)(CO)CC(F)(F)F + chlorine (ClCl) = CC(CO)(CCl)CC(F)(F)F + hydrogen chloride (Cl): chlorination of a saturated carbon, -1.214
CC(C)(CO)CC(F)(F)F + chlorine (ClCl) = CC(C)(CO)C(Cl)C(F)(F)F + hydrogen chloride (Cl): chlorination of a saturated carbon, -1.037
CC(C)(CO)CC(N)=O + methane (C) = CC(C)(C)CO + acetamide (CC(N)=O): exchange of groups with methane, 0.202
CC(C)(CO)CC(N)=O + chlorine (ClCl) = CC(C)(CO)C(Cl)C(N)=O + hydrogen chloride (Cl): chlorination of a saturated carbon, -1.148
CC(C)(CO)CC(N)=O = CC(C)(C=O)CC(N)=O + hydrogen ([H][H]): loss of hydrogen from the alcohol, 0.755
CC(C)(CO)CC(N)=O + water (O) = CC(C)(CO)CC(=O)O + ammonia (N): hydrolysis of the C(=O)-N bond, 0.039
CC(C)(CO)CC(N)=O + chlorine (ClCl) = CC(CO)(CCl)CC(N)=O + hydrogen chloride (Cl): chlorination of a saturated carbon, -1.333
CC(C)(CO)CC1CC1 + methane (C) = ethane (CC) + CC(CO)CC1CC1: exchange of groups with methane, 0.229
CC(C)(CO)CC1CC1 + methane (C) = CC(C)(C)CO + methylcyclopropane (CC1CC1): exchange of groups with methane, 0.118
CC(C)(CO)CC1CC1 + chlorine (ClCl) = CC(C)(CO)CC1(Cl)CC1 + hydrogen chloride (Cl): chlorination of a saturated carbon, -1.293
CC(C)(CO)CC1CC1 = CC(C)(C=O)CC1CC1 + hydrogen ([H][H]): loss of hydrogen from the alcohol, 0.733
CC(C)(CO)CC1CC1 + hydrogen ([H][H]) = CCCCC(C)(C)CO: opening of the three-membered ring with hydrogen, -1.524
CC(C)(CO)CC1CC1 + hydrogen ([H][H]) = CC(C)CC(C)(C)CO: opening of the three-membered ring with hydrogen, -1.498
CC(C)(CO)CC1CC1 + chlorine (ClCl) = CC(C)(CO)CC1CC1Cl + hydrogen chloride (Cl): chlorination of a saturated carbon, -1.287
CC(C)(CO)CC=O = CC(C)(C=O)CC=O + hydrogen ([H][H]): loss of hydrogen from the alcohol, 0.751
CC(C)(CO)CC=O + chlorine (ClCl) = CC(C)(CC=O)C(O)Cl + hydrogen chloride (Cl): chlorination of a saturated carbon, -1.563
CC(C)(CO)CC=O + water (O) = CC(C)(CO)CC(O)O: hydration of the carbonyl group, -0.320
CC(C)(CO)CC=O + methane (C) = CC(C)(C)CO + acetaldehyde (CC=O): exchange of groups with methane, 0.096
CC(C)(CO)CC=O + hydroxylamine (NO) = CC(C)(CO)CC=NO + water (O): oxime formation, -0.633
CC(C)(CO)CC=O + methanol (CO) = COC(O)CC(C)(C)CO: addition of methanol to the carbonyl group, -0.581
CC(C)(CO)CC=O + chlorine (ClCl) = CC(C)(CO)C(Cl)C=O + hydrogen chloride (Cl): chlorination of a saturated carbon, -1.232
CC(C)(CO)CC=O + methylamine (CN) = CN=CCC(C)(C)CO + water (O): imine formation with methylamine, -0.182
CC(C)(CO)CCN + methane (C) = CCC(C)(C)CO + methylamine (CN): exchange of groups with methane, 0.350
CC(C)(CO)CCN + chlorine (ClCl) = CC(CO)(CCl)CCN + hydrogen chloride (Cl): chlorination of a saturated carbon, -1.223
CC(C)(CO)CCN = CC(C)(C=O)CCN + hydrogen ([H][H]): loss of hydrogen from the alcohol, 0.845
CC(C)(CO)CCN + chlorine (ClCl) = CC(C)(CO)CC(N)Cl + hydrogen chloride (Cl): chlorination of a saturated carbon, -1.431
CC(C)(CO)CCO + chlorine (ClCl) = CC(C)(CO)CC(O)Cl + hydrogen chloride (Cl): chlorination of a saturated carbon, -1.459
CC(C)(CO)CCO + methane (C) = CC(C)CO + 1-propanol (CCCO): exchange of groups with methane, 0.297
CC(C)(CO)CCO = CC(C)(C=O)CCO + hydrogen ([H][H]): loss of hydrogen from the alcohol, 0.774
CC(C)(CO)CCO + chlorine (ClCl) = CC(CO)(CCl)CCO + hydrogen chloride (Cl): chlorination of a saturated carbon, -1.121
CC(C)(CO)CCO = C=CC(C)(C)CO + water (O): loss of water, 0.402
CC(C)(CO)CCO = CC(C)(CO)CC=O + hydrogen ([H][H]): loss of hydrogen from the alcohol, 0.787
CC(C)(CO)CCO + methane (C) = CCC(C)(C)CO + methanol (CO): exchange of groups with methane, 0.354
CC(C)(CO)CCl + chlorine (ClCl) = CC(C)(CO)C(Cl)Cl + hydrogen chloride (Cl): chlorination of a saturated carbon, -1.157
CC(C)(CO)CCl = CC(C)(C=O)CCl + hydrogen ([H][H]): loss of hydrogen from the alcohol, 0.792
CC(C)(CO)CCl + methane (C) = CC(C)CO + chloroethane (CCCl): exchange of groups with methane, 0.255
CC(C)(CO)CCl + chlorine (ClCl) = CC(C)(CCl)C(O)Cl + hydrogen chloride (Cl): chlorination of a saturated carbon, -1.458
CC(C)(CO)CCl + methane (C) = CC(C)(C)CO + chloromethane (CCl): exchange of groups with methane, 0.228
CC(C)(CO)CCl + water (O) = CC(C)(CO)CO + hydrogen chloride (Cl): exchange of chlorine for hydroxyl, 0.242